## Computed vibrations (isolated molecules, harmonic)

### C[C@H]1C[C@H](C(=O)O)C(=O)O1, C6H8O4

Vibrational wavenumbers, cm⁻¹: 72, 86, 126, 207, 249, 274, 352, 412, 436, 462, 582, 627, 670, 721, 743, 794, 840, 862, 952, 976, 1002, 1048, 1066, 1137, 1146, 1220, 1227, 1243, 1290, 1301, 1348, 1386, 1402, 1426, 1449, 1494, 1505, 1509, 1801, 1845, 3043, 3046, 3087, 3109, 3129, 3141, 3149, 3523
Zero-point energy: 89.4 kcal/mol
Entropy at 298.15 K (vibrations below 60 cm^-1 counted as 60): 390.7 J/(mol K)
Rotational constants (GHz): 2.363, 1.064, 0.796

### C[C@H]1C[C@H](C(=O)O)OC1=O, C6H8O4

Vibrational wavenumbers, cm⁻¹: 50, 84, 90, 206, 215, 258, 301, 374, 394, 509, 566, 616, 622, 699, 756, 790, 801, 844, 929, 954, 1005, 1060, 1095, 1124, 1156, 1163, 1187, 1224, 1280, 1310, 1330, 1344, 1385, 1420, 1434, 1502, 1504, 1508, 1836, 1864, 3047, 3053, 3068, 3123, 3129, 3133, 3140, 3768
Zero-point energy: 89.0 kcal/mol
Entropy at 298.15 K (vibrations below 60 cm^-1 counted as 60): 399.3 J/(mol K)
Rotational constants (GHz): 2.509, 0.977, 0.850